**Electron affinities of radicals, computed (isolated molecules, 298.15 K, from a machine-learned potential, ±2 kJ/mol)**

{"radical": "N#C[CH]C(=O)c1ccc(C#N)cc1", "anion": "N#C[CH-]C(=O)c1ccc(C#N)cc1", "electron_affinity_kj_per_mol": 330.5}
{"radical": "N#C[C](S)CC=O", "anion": "N#C[C-](S)CC=O", "electron_affinity_kj_per_mol": 214.9}
{"radical": "N#CC([S])CC=O", "anion": "N#CC([S-])CC=O", "electron_affinity_kj_per_mol": 302.0}
{"radical": "N#CC(S)[CH]C=O", "anion": "N#CC(S)[CH-]C=O", "electron_affinity_kj_per_mol": 272.0}
{"radical": "Cc1ccc([CH]C(=O)c2cccs2)cc1", "anion": "Cc1ccc([CH-]C(=O)c2cccs2)cc1", "electron_affinity_kj_per_mol": 218.2}
{"radical": "[NH]C(=O)c1ccc2ccccc2n1", "anion": "[NH-]C(=O)c1ccc2ccccc2n1", "electron_affinity_kj_per_mol": 293.5}